Isomers (calculated, isolated molecules, 298.15 K, from a machine-learned potential, ±0.01 eV)

C16H23N2O2PS3:

isomer: ΔH relative to the lowest isomer listed (eV)
- CP(C)[C@@H]1CCS[C@@H]2SC[C@@H](S[C@@H](C=O)Oc3cccnn3)[C@@H]2C1: 0.000
- CP(C)[C@@H]1CCS[C@H]2SC[C@@H](S[C@@H](C=O)Oc3cccnn3)[C@H]2C1: 0.076
- CP(C)[C@@H]1CCS[C@@H]2SC[C@H](S[C@@H](C=O)Oc3cccnn3)[C@H]2C1: 0.156
- CP(C)[C@@H]1CCS[C@@H]2SC[C@H](S[C@H](C=O)Oc3cccnn3)[C@H]2C1: 0.173

C8H12OS:

- CS[C@@H]1CCC=C[C@H]1C=O: 0.000
- CS[C@@H]1CCC=C[C@@H]1C=O: 0.002

C10H15NO2:

- CC(=O)CCC(=O)/N=C/C1CCC1: 0.000
- CC(=O)CCC(=O)/N=C\C1CCC1: 0.013

C10H18N2O4S2:

- NS(=O)(=O)/C(=N/O)[C@@H]1CCC[C@@H]2CS[C@@H](CO)[C@H]21: 0.000
- NS(=O)(=O)/C(=N/O)[C@@H]1CCC[C@@H]2CS[C@@H](CO)[C@@H]21: 0.008
- NS(=O)(=O)/C(=N/O)[C@@H]1CCC[C@H]2CS[C@@H](CO)[C@@H]21: 0.107
- NS(=O)(=O)/C(=N/O)[C@@H]1CCC[C@@H]2CS[C@H](CO)[C@@H]21: 0.337

C9H10O2:

- C#C/C=C/C(=O)OCC1CC1: 0.000
- C#C/C=C\C(=O)OCC1CC1: 0.118

C2H2N4O2:

- O=C(O)c1nn[nH]n1: 0.000
- O=C(O)n1cnnn1: 0.044
- [N-]=[N+]=N/C=C/[N+](=O)[O-]: 4.102

C9H11N:

- N#C/C=C\[C@@H]1C[C@H]1C1CC1: 0.000
- N#C/C=C\[C@@H]1C[C@@H]1C1CC1: 0.032
- N#C/C=C/[C@@H]1C[C@H]1C1CC1: 0.082
- N#C/C=C/[C@@H]1C[C@@H]1C1CC1: 0.120

C5H5F2NO:

- N#CCO/C=C/C(F)F: 0.000
- N#CCO/C=C\C(F)F: 0.071